**Bonds broken and formed (computed, gas phase, 298.15 K, bond dissociation enthalpies in kcal/mol, ±0.6 kcal/mol)**

CC(=O)OC(=O)C=CC(O)CC(=O)O + methane, C → CC=CC(O)CC(=O)O + CC(=O)OC=O
Broken: C-C in CC(=O)OC(=O)C=CC(O)CC(=O)O 101.6, C-H in methane, C 104.7
Formed: C-C in CC=CC(O)CC(=O)O 100.8, C-H in CC(=O)OC=O 97.7
ΔH = 206.3 - 198.5 = 7.8 kcal/mol